Calculated bond strengths (gas phase, 298.15 K, some bonds left out, ±0.02 eV):

CCC1(COC)CNC1:

bond: radicals formed | bond dissociation enthalpy (eV)
C-O: CCC1(C[O])CNC1 + [CH3] (methyl radical) | 3.618
C-O: [CH2]C1(CC)CNC1 + C[O] (methoxy radical) | 3.713
C-C: CC[C]1CNC1 + [CH2]OC | 3.821
C-C: [CH3] (methyl radical) + [CH2]C1(COC)CNC1 | 3.852
C-C: [CH2]C (ethyl radical) + COC[C]1CNC1 | 3.962
N-H: CCC1(COC)C[N]C1 + [H] (hydrogen atom) | 4.073
C-H: CCC1(COC)[CH]NC1 + [H] (hydrogen atom) | 4.073
C-H: CCC1([CH]OC)CNC1 + [H] (hydrogen atom) | 4.098
C-H: [CH2]OCC1(CC)CNC1 + [H] (hydrogen atom) | 4.169
C-H: [CH2]CC1(COC)CNC1 + [H] (hydrogen atom) | 4.395

CCC1(CSC2CSCCC(CN)C2)CN1:

C-S: [CH2]C1(CC)CN1 + NCC1CCSCC([S])C1 | 3.129
C-S: CCC1(C[S])CN1 + NCC1C[CH]CSCC1 | 3.132
C-C: CCC1(CSC2C[CH]CCSC2)CN1 + [CH2]N | 3.398
C-N: [CH2]C1CCSCC(SCC2(CC)CN2)C1 + [NH2] (amino radical) | 3.715
C-C: [CH3] (methyl radical) + [CH2]C1(CSC2CSCCC(CN)C2)CN1 | 3.746
C-C: CC[C]1CN1 + [CH2]SC1CSCCC(CN)C1 | 3.846
C-H: CCC1(CS[C]2CSCCC(CN)C2)CN1 + [H] (hydrogen atom) | 3.940
C-H: CCC1([CH]SC2CSCCC(CN)C2)CN1 + [H] (hydrogen atom) | 3.943
C-H: CCC1(CSC2[CH]SCCC(CN)C2)CN1 + [H] (hydrogen atom) | 3.998
C-H: CCC1(CSC2CSCCC([CH]N)C2)CN1 + [H] (hydrogen atom) | 4.043
C-H: CCC1(CSC2CS[CH]CC(CN)C2)CN1 + [H] (hydrogen atom) | 4.076
C-H: CCC1(CSC2CSCC[C](CN)C2)CN1 + [H] (hydrogen atom) | 4.086
N-H: CCC1(CSC2CSCCC(CN)C2)C[N]1 + [H] (hydrogen atom) | 4.125
C-C: [CH2]C (ethyl radical) + NCC1CCSCC(SC[C]2CN2)C1 | 4.126
C-H: C[CH]C1(CSC2CSCCC(CN)C2)CN1 + [H] (hydrogen atom) | 4.178
C-H: CCC1(CSC2CSC[CH]C(CN)C2)CN1 + [H] (hydrogen atom) | 4.213
C-H: CCC1(CSC2[CH]C(CN)CCSC2)CN1 + [H] (hydrogen atom) | 4.220
N-H: CCC1(CSC2CSCCC(C[NH])C2)CN1 + [H] (hydrogen atom) | 4.301
C-H: [CH2]CC1(CSC2CSCCC(CN)C2)CN1 + [H] (hydrogen atom) | 4.409
C-H: CCC1(CSC2CSCCC(CN)C2)[CH]N1 + [H] (hydrogen atom) | 4.593

CCC1(Cl)CCC1:

C-Cl: CC[C]1CCC1 + [Cl] (chlorine atom) | 3.784
C-C: [CH2]C (ethyl radical) + Cl[C]1CCC1 | 3.845
C-C: [CH3] (methyl radical) + [CH2]C1(Cl)CCC1 | 3.904
C-H: C[CH]C1(Cl)CCC1 + [H] (hydrogen atom) | 4.259
C-H: CCC1(Cl)[CH]CC1 + [H] (hydrogen atom) | 4.340
C-H: CCC1(Cl)C[CH]C1 + [H] (hydrogen atom) | 4.357
C-H: [CH2]CC1(Cl)CCC1 + [H] (hydrogen atom) | 4.403